# Bond lengths and angles, computed (gas phase, atoms numbered as in the SMILES, hydrogens last)

## C=C(C)[C@H](O)/C=C\C=O

bond,length (Å)
C1=C2,1.333
C2-C3,1.497
C2-C4,1.504
C4-O5,1.419
C4-C6,1.516
C6=C7,1.343
C7-C8,1.468
C8=O9,1.217

angle,value (degrees)
C1-C2-C3,123.3
C1-C2-C4,120.4
C3-C2-C4,116.4
C2-C4-O5,108.3
C2-C4-C6,110.5
O5-C4-C6,111.1
C4-C6-C7,125.5
C6-C7-C8,124.6
C7-C8-O9,125.1

## Nc1cncc(O[C@H]2CCC[C@](C#Cc3nn[nH]n3)(C(F)F)O2)c1

bond,length (Å)
N1-C2,1.397
C2:C3,1.400
C3:N4,1.327
N4:C5,1.337
C5:C6,1.391
C6-O7,1.369
O7-C8,1.409
C8-C9,1.514
C9-C10,1.523
C10-C11,1.522
C11-C12,1.531
C12-C13,1.473
C13#C14,1.206
C14-C15,1.419
C15:N16,1.361
N16:N17,1.305
N17:N18,1.318
N18:N19,1.318
C12-C20,1.532
C20-F21,1.346
C20-F22,1.353
C12-O23,1.421
C6:C24,1.388
C24:C2,1.387
O23-C8,1.410
N19:C15,1.331

angle,value (degrees)
N1-C2-C3,120.7
N1-C2-C24,121.4
C3-C2-C24,117.7
C2-C3-N4,123.4
C3-N4-C5,119.0
N4-C5-C6,121.5
C5-C6-O7,125.2
C5-C6-C24,119.7
O7-C6-C24,115.1
C6-O7-C8,118.8
O7-C8-C9,106.0
O7-C8-O23,112.2
C9-C8-O23,112.5
C8-C9-C10,110.2

## Nc1cncc(O[C@H]2CCC[C@@](C#Cc3nn[nH]n3)(C(F)F)O2)c1

bond,length (Å)
N1-C2,1.387
C2:C3,1.397
C3:N4,1.332
N4:C5,1.330
C5:C6,1.392
C6-O7,1.375
O7-C8,1.383
C8-C9,1.507
C9-C10,1.527
C10-C11,1.524
C11-C12,1.532
C12-C13,1.476
C13#C14,1.206
C14-C15,1.418
C15:N16,1.362
N16:N17,1.305
N17:N18,1.318
N18:N19,1.320
C12-C20,1.532
C20-F21,1.350
C20-F22,1.347
C12-O23,1.412
C6:C24,1.386
C24:C2,1.396
O23-C8,1.425
N19:C15,1.330

angle,value (degrees)
N1-C2-C3,121.1
N1-C2-C24,120.8
C3-C2-C24,118.0
C2-C3-N4,123.4
C3-N4-C5,118.5
N4-C5-C6,122.2
C5-C6-O7,115.7
C5-C6-C24,119.7
O7-C6-C24,124.6
C6-O7-C8,117.2
O7-C8-C9,110.6
O7-C8-O23,106.7
C9-C8-O23,110.4
C8-C9-C10,108.0

## C#CCCC=N

bond,length (Å)
C1#C2,1.205
C2-C3,1.463
C3-C4,1.535
C4-C5,1.495
C5=N6,1.273

angle,value (degrees)
C1-C2-C3,178.5
C2-C3-C4,112.6
C3-C4-C5,112.0
C4-C5-N6,120.8

## O=C(Cc1ccc(C(F)(F)F)cc1)NCF

bond,length (Å)
O1=C2,1.211
C2-C3,1.524
C3-C4,1.502
C4:C5,1.393
C5:C6,1.391
C6:C7,1.388
C7-C8,1.500
C8-F9,1.336
C8-F10,1.341
C8-F11,1.337
C7:C12,1.392
C12:C13,1.387
C2-N14,1.371
N14-C15,1.415
C15-F16,1.388
C13:C4,1.397

angle,value (degrees)
O1-C2-C3,121.0
O1-C2-N14,122.8
C3-C2-N14,116.2
C2-C3-C4,116.5
C3-C4-C5,121.0
C3-C4-C13,120.2
C5-C4-C13,118.8
C4-C5-C6,120.9
C5-C6-C7,119.6
C6-C7-C8,120.3
C6-C7-C12,120.4
C8-C7-C12,119.3
C7-C8-F9,112.1
C7-C8-F10,111.4

## CBCCO

bond,length (Å)
C1-B2,1.556
B2-C3,1.567
C3-C4,1.513
C4-O5,1.428

angle,value (degrees)
C1-B2-C3,123.1
B2-C3-C4,112.3
C3-C4-O5,106.1